## Bond dissociation enthalpies of COc1cccc(NCNC(C)=O)c1, computed (gas phase, 298.15 K, ±2 kJ/mol)

| bond | radicals formed | bond dissociation enthalpy (kJ/mol) |
| --- | --- | --- |
| C-H | COc1cc[c]c(NCNC(C)=O)c1 + hydrogen atom ([H]) | 479 |
| C-H | COc1[c]c(NCNC(C)=O)ccc1 + hydrogen atom ([H]) | 476 |
| C-H | COc1[c]ccc(NCNC(C)=O)c1 + hydrogen atom ([H]) | 476 |
| C-H | COc1c[c]cc(NCNC(C)=O)c1 + hydrogen atom ([H]) | 470 |
| N-H | COc1cccc(NC[N]C(C)=O)c1 + hydrogen atom ([H]) | 452 |
| C-N | COc1c[c]ccc1 + CC(=O)NC[NH] | 429 |
| C-O | methoxy radical (C[O]) + CC(=O)NCNc1c[c]ccc1 | 427 |
| C-N | COc1cccc(NC[NH])c1 + acetyl radical (C[C]=O) | 412 |
| C-H | [CH2]C(=O)NCNc1cccc(OC)c1 + hydrogen atom ([H]) | 411 |
| C-H | [CH2]Oc1cccc(NCNC(C)=O)c1 + hydrogen atom ([H]) | 408 |
| C-H | COc1cccc(N[CH]NC(C)=O)c1 + hydrogen atom ([H]) | 393 |
| C-N | [CH2]Nc1cccc(OC)c1 + CC([NH])=O | 379 |
| N-H | COc1cccc([N]CNC(C)=O)c1 + hydrogen atom ([H]) | 377 |
| C-C | COc1cccc(NCN[C]=O)c1 + methyl radical ([CH3]) | 373 |
| C-N | COc1cccc([NH])c1 + [CH2]NC(C)=O | 294 |
| C-O | methyl radical ([CH3]) + CC(=O)NCNc1cccc([O])c1 | 267 |